Calculated tautomers (isolated molecules, 298.15 K, machine-learned potential, ±1.7 kJ/mol)

| tautomer A | tautomer B | ΔH (A to B) (kJ/mol) | ΔG (A to B) (kJ/mol) |
| --- | --- | --- | --- |
| CC(=N)OCC(=O)O | CC(=N)OC=C(O)O | 97.5 | 99.3 |
| NC1CCC1CC=NO | NC1CCC1CCN=O | 65.6 | 62.4 |
| CSC=CCC(N)=O | CSC=CCC(=N)O | 47.7 | 48.3 |
| CSC=CCC(N)=O | CSC=CC=C(N)O | 76.1 | 75.2 |
| C#CCC(=O)NCC=O | C#CC=C(O)NC=CO | 104.6 | 101.7 |
| C#CCC(=O)NCC=O | C#CC=C(O)NCC=O | 70.0 | 72.0 |
| C#CCC(=O)NCC=O | C#CCC(=O)NC=CO | 27.0 | 26.4 |
| C#CCC(=O)NCC=O | C#CCC(O)=NC=CO | 72.7 | 75.8 |